**Torsional energies (computed, isolated molecules, the rest relaxed at each angle, atoms numbered as in the SMILES, hydrogens last, from a machine-learned potential, ±0.1 kcal/mol)**

On1cccc1

H7-O1-N2-C3 angle (degrees): energy (kcal/mol)
0: 3.6
60: 0.9
120: 0.6
180: 3.6
240: 0.6
300: 0.9

COC(=O)c1cccs1

O2-C3-C5-C6 angle (degrees): energy (kcal/mol)
0: 0.2
60: 5.0
120: 5.0
180: 0.0
240: 5.0
300: 5.0

FCCCF

C2-C3-C4-F5 angle (degrees): energy (kcal/mol)
0: 5.6
60: 0.0
120: 3.2
180: 0.9
240: 3.2
300: 0.0